Deprotonation enthalpies (calculated, gas phase, 298.15 K, machine-learned potential, ±2 kJ/mol)

**COCC(=O)NCC#N**

ion formed: atom, deprotonation enthalpy (kJ/mol)
- COCC(=O)[N-]CC#N: N, 1438.1
- COCC(=O)N[CH-]C#N: C, 1505.4
- CO[CH-]C(=O)NCC#N: C, 1531.8

**COCC(=O)NCC=O**

- COCC(=O)N[CH-]C=O: C, 1464.9
- COCC(=O)[N-]CC=O: N, 1468.0
- CO[CH-]C(=O)NCC=O: C, 1549.4

**COCC(=O)NCS**

- COCC(=O)NC[S-]: S, 1437.3
- COCC(=O)[N-]CS: N, 1467.3
- CO[CH-]C(=O)NCS: C, 1547.0

**COCC(=O)NCSC**

- COCC(=O)[N-]CSC: N, 1476.7
- CO[CH-]C(=O)NCSC: C, 1551.6

**COCNC(=O)CC#N**

- COCNC(=O)[CH-]C#N: C, 1421.1
- COC[N-]C(=O)CC#N: N, 1442.2

**COCNC(=O)CCO**

- COC[N-]C(=O)CCO: N, 1454.8
- COCNC(=O)[CH-]CO: C, 1522.5